Heats of reaction (computed, gas phase, 298.15 K, machine-learned potential, ±0.6 kcal/mol)

reaction: type | ΔH (kcal/mol) | Gibbs energy of reaction (kcal/mol)
NC(=O)C1CCCC1O + chlorine, ClCl -> NC(=O)C1CCCC1(O)Cl + hydrogen chloride, Cl: chlorination of a saturated carbon | -36.1 | -35.0
CC(C)(C)c1cocn1 + chlorine, ClCl -> CC(C)(C)c1coc(Cl)n1 + hydrogen chloride, Cl: chlorination of the aromatic ring | -26.2 | -25.6
CCc1c[nH]c(S)n1 + chlorine, ClCl -> CC(Cl)c1c[nH]c(S)n1 + hydrogen chloride, Cl: chlorination of a saturated carbon | -30.5 | -29.6
CC(=O)NC1CSCS1 + water, O -> acetic acid, CC(=O)O + NC1CSCS1: hydrolysis of the C(=O)-N bond | 3.9 | 2.9
C=CC(=N)CC(C)=O + 1,3-butadiene, C=CC=C -> CC(=O)CC(=N)C1CC=CCC1: Diels-Alder reaction with 1,3-butadiene | -36.8 | -22.3
O=C1OCC1C(F)(F)F + chlorine, ClCl -> O=C1OC(Cl)C1C(F)(F)F + hydrogen chloride, Cl: chlorination of a saturated carbon | -28.1 | -27.6
C#CC(C)O -> vinylacetylene, C#CC=C + water, O: loss of water | 8.3 | -2.6
C#CN1C=CC=CC1 + water, O -> C#CN1CC=CC(O)C1: addition of water to the C=C bond | -4.6 | 7.1
OC1CCCC1S -> SC1C=CCC1 + water, O: loss of water | 10.1 | -1.1
CSC1CCCSCC1 + hydrogen peroxide, OO -> CSC1CCCS(=O)CC1 + water, O: oxidation of the sulfur atom with hydrogen peroxide | -53.0 | -51.7
CC(=O)NCN=CCO + hydrogen, [H][H] -> CC(=O)NCNCCO: hydrogenation of the C=N bond | -21.0 | -11.0
NCc1cccnn1 + chlorine, ClCl -> NCc1cc(Cl)cnn1 + hydrogen chloride, Cl: chlorination of the aromatic ring | -28.7 | -28.2